Calculated bond lengths and angles (gas phase, atoms numbered as in the SMILES, hydrogens last):

Cl[C@@H]1Cc2nc(C[C@@H]3CC[C@H]4CCO[C@H]4C3)nnc2CCO1

bond: length (Å)
Cl1-C2: 1.815
C2-C3: 1.525
C3-C4: 1.497
C4:N5: 1.318
N5:C6: 1.347
C6-C7: 1.495
C7-C8: 1.530
C8-C9: 1.526
C9-C10: 1.523
C10-C11: 1.527
C11-C12: 1.528
C12-C13: 1.536
C13-O14: 1.430
O14-C15: 1.427
C15-C16: 1.514
C6:N17: 1.329
N17:N18: 1.336
N18:C19: 1.324
C19-C20: 1.497
C20-C21: 1.523
C21-O22: 1.426
O22-C2: 1.380
C19:C4: 1.407
C16-C8: 1.524
C15-C11: 1.526
C2-H23: 1.085
C3-H24: 1.088
C3-H25: 1.093
C7-H26: 1.090
C7-H27: 1.092
C8-H28: 1.093
C9-H29: 1.096
C9-H30: 1.092
C10-H31: 1.094
C10-H32: 1.091
C11-H33: 1.092
C12-H34: 1.089
C12-H35: 1.090
C13-H36: 1.091
C13-H37: 1.090
C15-H38: 1.099
C16-H39: 1.095
C16-H40: 1.092
C20-H41: 1.090
C20-H42: 1.093
C21-H43: 1.086
C21-H44: 1.092

angle: value (degrees)
Cl1-C2-C3: 108.9
Cl1-C2-O22: 111.9
C3-C2-O22: 116.1
C2-C3-C4: 115.2
C3-C4-N5: 118.1
C3-C4-C19: 121.6
N5-C4-C19: 120.3
C4-N5-C6: 115.9
N5-C6-C7: 117.1
N5-C6-N17: 125.3
C7-C6-N17: 117.6
C6-C7-C8: 111.9
C7-C8-C9: 112.1
C7-C8-C16: 109.9

Cl[C@@H]1NCC[C@H]2CC[C@@H]21

bond: length (Å)
Cl1-C2: 1.806
C2-N3: 1.447
N3-C4: 1.469
C4-C5: 1.542
C5-C6: 1.509
C6-C7: 1.544
C7-C8: 1.561
C8-C9: 1.539
C9-C2: 1.510
C9-C6: 1.523
C2-H10: 1.087
N3-H11: 1.010
C4-H12: 1.089
C4-H13: 1.092
C5-H14: 1.094
C5-H15: 1.092
C6-H16: 1.095
C7-H17: 1.090
C7-H18: 1.087
C8-H19: 1.089
C8-H20: 1.087
C9-H21: 1.097

angle: value (degrees)
Cl1-C2-N3: 109.7
Cl1-C2-C9: 110.5
N3-C2-C9: 109.4
C2-N3-C4: 117.5
N3-C4-C5: 116.6
C4-C5-C6: 104.3
C5-C6-C7: 131.9
C5-C6-C9: 111.3
C7-C6-C9: 87.1
C6-C7-C8: 86.5
C7-C8-C9: 86.0
C8-C9-C2: 133.1
C8-C9-C6: 88.0
C2-C9-C6: 112.9

Cl[C@@H]1NNC[C@H]1[C@@H](CCc1cccnn1)Cc1ccccc1

bond: length (Å)
Cl1-C2: 1.855
C2-N3: 1.419
N3-N4: 1.438
N4-C5: 1.468
C5-C6: 1.549
C6-C7: 1.535
C7-C8: 1.530
C8-C9: 1.535
C9-C10: 1.499
C10:C11: 1.399
C11:C12: 1.374
C12:C13: 1.395
C13:N14: 1.328
N14:N15: 1.334
C7-C16: 1.536
C16-C17: 1.505
C17:C18: 1.393
C18:C19: 1.392
C19:C20: 1.389
C20:C21: 1.392
C21:C22: 1.389
C6-C2: 1.533
N15:C10: 1.335
C22:C17: 1.398
C2-H23: 1.084
N3-H24: 1.010
N4-H25: 1.022
C5-H26: 1.090
C5-H27: 1.087
C6-H28: 1.088
C7-H29: 1.095
C8-H30: 1.093
C8-H31: 1.092
C9-H32: 1.088
C9-H33: 1.091
C11-H34: 1.081
C12-H35: 1.080
C13-H36: 1.081
C16-H37: 1.094
C16-H38: 1.090
C18-H39: 1.083
C19-H40: 1.081
C20-H41: 1.081
C21-H42: 1.081
C22-H43: 1.084

angle: value (degrees)
Cl1-C2-N3: 112.2
Cl1-C2-C6: 109.5
N3-C2-C6: 103.4
C2-N3-N4: 107.1
N3-N4-C5: 100.6
N4-C5-C6: 106.7
C5-C6-C7: 113.7
C5-C6-C2: 101.9
C7-C6-C2: 113.9
C6-C7-C8: 113.3
C6-C7-C16: 110.7
C8-C7-C16: 111.4
C7-C8-C9: 113.8
C8-C9-C10: 111.9

Cl[C@@H]1SCC[C@@H]1O[C@@H]1CN[C@@H]2CNCCN[C@@H]21

bond: length (Å)
Cl1-C2: 1.802
C2-S3: 1.789
S3-C4: 1.836
C4-C5: 1.525
C5-C6: 1.516
C6-O7: 1.398
O7-C8: 1.421
C8-C9: 1.534
C9-N10: 1.472
N10-C11: 1.467
C11-C12: 1.525
C12-N13: 1.454
N13-C14: 1.459
C14-C15: 1.526
C15-N16: 1.454
N16-C17: 1.449
C6-C2: 1.538
C17-C8: 1.527
C17-C11: 1.530
C2-H18: 1.086
C4-H19: 1.087
C4-H20: 1.086
C5-H21: 1.089
C5-H22: 1.088
C6-H23: 1.099
C8-H24: 1.095
C9-H25: 1.089
C9-H26: 1.090
N10-H27: 1.014
C11-H28: 1.097
C12-H29: 1.098
C12-H30: 1.090
N13-H31: 1.008
C14-H32: 1.099
C14-H33: 1.091
C15-H34: 1.090
C15-H35: 1.099
N16-H36: 1.010
C17-H37: 1.102

angle: value (degrees)
Cl1-C2-S3: 113.1
Cl1-C2-C6: 111.1
S3-C2-C6: 104.5
C2-S3-C4: 94.1
S3-C4-C5: 106.9
C4-C5-C6: 106.6
C5-C6-O7: 110.0
C5-C6-C2: 105.3
O7-C6-C2: 116.2
C6-O7-C8: 114.9
O7-C8-C9: 110.9
O7-C8-C17: 114.6
C9-C8-C17: 103.2
C8-C9-N10: 106.2

Cl[C@@H]1SCC[C@@H]1O[C@@H]1CN[C@H]2CNCCN[C@H]21

bond: length (Å)
Cl1-C2: 1.801
C2-S3: 1.789
S3-C4: 1.834
C4-C5: 1.522
C5-C6: 1.516
C6-O7: 1.399
O7-C8: 1.418
C8-C9: 1.527
C9-N10: 1.460
N10-C11: 1.476
C11-C12: 1.521
C12-N13: 1.454
N13-C14: 1.454
C14-C15: 1.523
C15-N16: 1.460
N16-C17: 1.453
C6-C2: 1.539
C17-C8: 1.525
C17-C11: 1.555
C2-H18: 1.085
C4-H19: 1.088
C4-H20: 1.086
C5-H21: 1.090
C5-H22: 1.088
C6-H23: 1.098
C8-H24: 1.097
C9-H25: 1.093
C9-H26: 1.089
N10-H27: 1.015
C11-H28: 1.095
C12-H29: 1.092
C12-H30: 1.092
N13-H31: 1.012
C14-H32: 1.092
C14-H33: 1.092
C15-H34: 1.101
C15-H35: 1.092
N16-H36: 1.013
C17-H37: 1.100

angle: value (degrees)
Cl1-C2-S3: 113.6
Cl1-C2-C6: 110.5
S3-C2-C6: 104.9
C2-S3-C4: 94.4
S3-C4-C5: 106.5
C4-C5-C6: 106.6
C5-C6-O7: 109.6
C5-C6-C2: 105.5
O7-C6-C2: 114.9
C6-O7-C8: 114.1
O7-C8-C9: 115.6
O7-C8-C17: 109.6
C9-C8-C17: 103.8
C8-C9-N10: 104.3